Calculated conformers (isolated molecules, atoms numbered as in the SMILES, hydrogens last, from a machine-learned potential, ±0.1 kcal/mol)

CN(C)[C@@H](O)[C@@H](O)COC(F)(F)F

conformer: shape, ΔE (kcal/mol)
- 1: C1-N2-C4-O5 72°; N2-C4-O5-H21 171°; N2-C4-C6-O7 43°; C4-C6-O7-H23 -24°; C4-C6-C8-O9 63°; hydrogen bond O5-H···O9 2.06 Å; hydrogen bond O7-H···N2 2.05 Å, 0.00
- 2: C1-N2-C4-O5 -56°; N2-C4-O5-H21 91°; N2-C4-C6-O7 -83°; C4-C6-O7-H23 -170°; C4-C6-C8-O9 174°; hydrogen bond O5-H···O7 2.11 Å, 0.75
- 3: C1-N2-C4-O5 -74°; N2-C4-O5-H21 -39°; N2-C4-C6-O7 60°; C4-C6-O7-H23 172°; C4-C6-C8-O9 -176°, 1.25
- 4: C1-N2-C4-O5 177°; N2-C4-O5-H21 60°; N2-C4-C6-O7 -174°; C4-C6-O7-H23 39°; C4-C6-C8-O9 -57°; hydrogen bond O5-H···O9 2.06 Å; hydrogen bond O7-H···O5 2.15 Å, 1.66
- 5: C1-N2-C4-O5 154°; N2-C4-O5-H21 -40°; N2-C4-C6-O7 56°; C4-C6-O7-H23 75°; C4-C6-C8-O9 -65°, 1.73

CN(C)[C@@H](O)[C@H](O)COC(F)(F)F

- 1: C1-N2-C4-O5 68°; N2-C4-O5-H21 171°; N2-C4-C6-O7 177°; C4-C6-O7-H23 -179°; C4-C6-C8-O9 177°; hydrogen bond O5-H···O7 2.21 Å, 0.00
- 2: C1-N2-C4-O5 -53°; N2-C4-O5-H21 164°; N2-C4-C6-O7 -176°; C4-C6-O7-H23 -78°; C4-C6-C8-O9 65°; hydrogen bond O5-H···O7 2.18 Å, 0.66
- 3: C1-N2-C4-O5 162°; N2-C4-O5-H21 -41°; N2-C4-C6-O7 -80°; C4-C6-O7-H23 -34°; C4-C6-C8-O9 -61°; hydrogen bond O7-H···O5 2.04 Å, 1.79
- 4: C1-N2-C4-O5 -56°; N2-C4-O5-H21 60°; N2-C4-C6-O7 179°; C4-C6-O7-H23 34°; C4-C6-C8-O9 51°; hydrogen bond O7-H···O5 2.16 Å, 2.49